Reaction energies, calculated (isolated molecules, 298.15 K, from a machine-learned potential, ±0.6 kcal/mol):

| reaction | ΔH (kcal/mol) | Gibbs energy of reaction (kcal/mol) |
| --- | --- | --- |
| C=CCC(C)CC#N + Cl (hydrogen chloride) → CC(Cl)CC(C)CC#N | -17.8 | -6.8 |
| C=CCC(C)CC#N + Br (hydrogen bromide) → CC(CC#N)CCCBr | -16.0 | -5.2 |
| C=CCC(C)CC#N + [H][H] (hydrogen) → CCCC(C)CC#N | -29.3 | -20.8 |
| C=CCC(C)CC#N + Cl (hydrogen chloride) → CC(CC#N)CCCCl | -13.5 | -3.0 |
| NCC#CCS + C (methane) → CC#CCS + CN (methylamine) | 3.0 | 0.9 |
| NCC#CCS + ClCl (chlorine) → NCC#CC(S)Cl + Cl (hydrogen chloride) | -25.2 | -24.5 |
| NCC#CCS + [H][H] (hydrogen) → NCC=CCS | -41.8 | -32.2 |
| NCC#CCS + C (methane) → C#CCS + CCN (ethylamine) | 5.7 | 4.6 |
| COC(C)(C)OC + ClCl (chlorine) → COC(C)(C)OCCl + Cl (hydrogen chloride) | -31.7 | -31.3 |
| COC(C)(C)OC + ClCl (chlorine) → COC(C)(CCl)OC + Cl (hydrogen chloride) | -27.2 | -27.0 |
| COC(C)(C)OC + C (methane) → CC (ethane) + COC(C)OC | 6.8 | 5.0 |
| C=Cc1cccnn1 + [H][H] (hydrogen) → CCc1cccnn1 | -29.0 | -20.5 |
| C=Cc1cccnn1 + Br (hydrogen bromide) → BrCCc1cccnn1 | -16.1 | -5.3 |
| C=Cc1cccnn1 + O (water) → CC(O)c1cccnn1 | -11.7 | -0.1 |
| C=Cc1cccnn1 + Cl (hydrogen chloride) → CC(Cl)c1cccnn1 | -14.6 | -3.8 |
| CSC1CCC(SC)C1 + ClCl (chlorine) → CSC1CCC(Cl)(SC)C1 + Cl (hydrogen chloride) | -31.9 | -31.0 |
| CSC1CCC(SC)C1 + OO (hydrogen peroxide) → CSC1CCC(S(C)=O)C1 + O (water) | -54.4 | -52.6 |
| CSC1CCC(SC)C1 + ClCl (chlorine) → CSC1CCC(SCCl)C1 + Cl (hydrogen chloride) | -27.2 | -26.9 |
| FC1CCCNCC1 + ClCl (chlorine) → FC1CCNCC(Cl)C1 + Cl (hydrogen chloride) | -31.3 | -30.8 |
| FC1CCCNCC1 + ClCl (chlorine) → FC1(Cl)CCCNCC1 + Cl (hydrogen chloride) | -33.1 | -32.3 |
| C=CC(=C)C(C)=O + BrBr (bromine) → C=CC(Br)(CBr)C(C)=O | -23.0 | -11.3 |
| C=CC(=C)C(C)=O + C=CC=C (1,3-butadiene) → C=C(C(C)=O)C1CC=CCC1 | -38.8 | -23.8 |
| C=CC(=C)C(C)=O + [H][H] (hydrogen) → C=CC(=C)C(C)O | -14.4 | -5.0 |
| C=CC(=C)C(C)=O + BrBr (bromine) → C=C(C(C)=O)C(Br)CBr | -26.9 | -15.4 |
| N=COc1ccccc1 + O[N+](=O)[O-] (nitric acid) → N=COc1cccc([N+](=O)[O-])c1 + O (water) | -30.1 | -28.7 |
| N=COc1ccccc1 + [H][H] (hydrogen) → NCOc1ccccc1 | -20.0 | -11.4 |
| N=COc1ccccc1 + ClCl (chlorine) → N=COc1cccc(Cl)c1 + Cl (hydrogen chloride) | -29.1 | -28.6 |
| N=COc1ccccc1 + O[N+](=O)[O-] (nitric acid) → N=COc1ccccc1[N+](=O)[O-] + O (water) | -26.5 | -24.7 |
| C#CC1COOO1 + C (methane) → C#C (acetylene) + CC1COOO1 | 0.8 | 1.2 |
| C#CC1COOO1 + ClCl (chlorine) → C#CC1OOOC1Cl + Cl (hydrogen chloride) | -28.3 | -27.8 |
| C#CC1COOO1 + [H][H] (hydrogen) → C=CC1COOO1 | -44.8 | -35.9 |
| C#CC1COOO1 + ClCl (chlorine) → C#CC1(Cl)COOO1 + Cl (hydrogen chloride) | -28.2 | -27.3 |
| O=Cc1c[nH]cn1 + C (methane) → C=O (formaldehyde) + Cc1c[nH]cn1 | 12.3 | 10.7 |
| O=Cc1c[nH]cn1 + ClCl (chlorine) → O=Cc1c[nH]c(Cl)n1 + Cl (hydrogen chloride) | -26.8 | -26.3 |
| O=Cc1c[nH]cn1 + O[N+](=O)[O-] (nitric acid) → O=Cc1c[nH]c([N+](=O)[O-])n1 + O (water) | -24.7 | -23.4 |
| O=Cc1c[nH]cn1 + NO (hydroxylamine) → ON=Cc1c[nH]cn1 + O (water) | -13.6 | -11.9 |
| CN(C)C1C=CC=C1 + [H][H] (hydrogen) → CN(C)C1C=CCC1 | -26.8 | -17.9 |
| CN(C)C1C=CC=C1 + ClCl (chlorine) → CN(C)C1(Cl)C=CC=C1 + Cl (hydrogen chloride) | -32.6 | -32.2 |
| CN(C)C1C=CC=C1 + Cl (hydrogen chloride) → CN(C)C1C=CCC1Cl | -13.3 | -2.5 |
| CN(C)C1C=CC=C1 + O (water) → CN(C)C1C=CCC1O | -10.1 | 1.7 |